Calculated positions (Å), a relaxed molecule. Atoms in the order of the SMILES, hydrogens last

18
C5H10ClNO
C -1.622 -0.133 -0.994
N -0.301 0.454 -0.947
C -0.053 1.540 -1.875
C 0.588 0.242 0.060
O 1.637 0.865 0.151
C 0.239 -0.830 1.080
C 1.336 -0.929 2.117
Cl 0.914 -2.182 3.322
H -2.375 0.532 -0.563
H -1.888 -0.320 -2.033
H -1.649 -1.079 -0.464
H -0.650 2.418 -1.618
H 0.997 1.802 -1.834
H -0.319 1.221 -2.882
H -0.709 -0.594 1.567
H 0.111 -1.794 0.585
H 2.283 -1.212 1.674
H 1.464 0.004 2.653

Bonds of each atom but hydrogen, with their lengths:
C1: N2 1.446, H9 1.093, H10 1.089, H11 1.085
N2: C1 1.446, C3 1.450, C4 1.360
C3: N2 1.450, H12 1.092, H13 1.083, H14 1.089
C4: N2 1.360, O5 1.223, C6 1.520
O5: C4 1.223
C6: C4 1.520, C7 1.513, H15 1.092, H16 1.091
C7: C6 1.513, Cl8 1.789, H17 1.083, H18 1.084
Cl8: C7 1.789

Double bond: C4=O5

SMILES: CN(C)C(=O)CCCl